## Calculated electron affinities of radicals (isolated molecules, 298.15 K, from a machine-learned potential, ±0.6 kcal/mol)

| radical | anion | electron affinity (kcal/mol) |
| --- | --- | --- |
| CS[C](N)C(=O)O | CS[C-](N)C(=O)O | 34.9 |
| CS[C](NN(C)C)C(=O)O | CS[C-](NN(C)C)C(=O)O | 41.9 |
| CS[C](Nc1ccc(C(F)(F)F)cc1)C(=O)O | CS[C-](Nc1ccc(C(F)(F)F)cc1)C(=O)O | 53.4 |
| CSC([N]c1ccc(C(F)(F)F)cc1)C(=O)O | CSC([N-]c1ccc(C(F)(F)F)cc1)C(=O)O | 74.0 |